Calculated forces (±0.9 kJ/mol/Å), one bond to hydrogen stretched or pressed. Atoms in the order of the SMILES, hydrogens last

molecule,bond,relaxed length (Å),length (Å),"force on H, away from its neighbour (kJ/mol/Å)",energy above the relaxed shape (kJ/mol)
O=C1N[C@H](S)[C@H]1Cc1ccccc1,C10–H21,1.081,1.298,-404.0,53.6